# Bond dissociation enthalpies (calculated, gas phase, 298.15 K, from a machine-learned potential, ±0.5 kcal/mol)

## CSc1occc1Br

{"bond": "C-S", "radicals_formed": "[CH3] (methyl radical) + [S]c1occc1Br", "bond_dissociation_enthalpy_kcal_per_mol": 58.4}
{"bond": "C-Br", "radicals_formed": "CSc1[c]cco1 + [Br] (bromine atom)", "bond_dissociation_enthalpy_kcal_per_mol": 85.4}
{"bond": "C-S", "radicals_formed": "C[S] + Brc1[c]occ1", "bond_dissociation_enthalpy_kcal_per_mol": 94.3}
{"bond": "C-H", "radicals_formed": "[CH2]Sc1occc1Br + [H] (hydrogen atom)", "bond_dissociation_enthalpy_kcal_per_mol": 94.7}
{"bond": "C-H", "radicals_formed": "CSc1o[c]cc1Br + [H] (hydrogen atom)", "bond_dissociation_enthalpy_kcal_per_mol": 117.6}
{"bond": "C-H", "radicals_formed": "CSc1oc[c]c1Br + [H] (hydrogen atom)", "bond_dissociation_enthalpy_kcal_per_mol": 121.0}

## CSc1snnc1C

{"bond": "C-S", "radicals_formed": "[CH3] (methyl radical) + Cc1nnsc1[S]", "bond_dissociation_enthalpy_kcal_per_mol": 66.3}
{"bond": "C-H", "radicals_formed": "[CH2]c1nnsc1SC + [H] (hydrogen atom)", "bond_dissociation_enthalpy_kcal_per_mol": 90.9}
{"bond": "C-S", "radicals_formed": "C[S] + Cc1[c]snn1", "bond_dissociation_enthalpy_kcal_per_mol": 92.0}
{"bond": "C-H", "radicals_formed": "[CH2]Sc1snnc1C + [H] (hydrogen atom)", "bond_dissociation_enthalpy_kcal_per_mol": 95.2}
{"bond": "C-C", "radicals_formed": "CSc1[c]nns1 + [CH3] (methyl radical)", "bond_dissociation_enthalpy_kcal_per_mol": 109.7}

## C[Si](C)(C)C1CCS1

{"bond": "C-Si", "radicals_formed": "C[Si](C)C + [CH]1CCS1", "bond_dissociation_enthalpy_kcal_per_mol": 84.1}
{"bond": "C-H", "radicals_formed": "C[Si](C)(C)[C]1CCS1 + [H] (hydrogen atom)", "bond_dissociation_enthalpy_kcal_per_mol": 87.8}
{"bond": "C-Si", "radicals_formed": "[CH3] (methyl radical) + C[Si](C)C1CCS1", "bond_dissociation_enthalpy_kcal_per_mol": 91.8}
{"bond": "C-H", "radicals_formed": "C[Si](C)(C)C1C[CH]S1 + [H] (hydrogen atom)", "bond_dissociation_enthalpy_kcal_per_mol": 92.7}
{"bond": "C-H", "radicals_formed": "C[Si](C)(C)C1[CH]CS1 + [H] (hydrogen atom)", "bond_dissociation_enthalpy_kcal_per_mol": 97.0}
{"bond": "C-H", "radicals_formed": "[CH2][Si](C)(C)C1CCS1 + [H] (hydrogen atom)", "bond_dissociation_enthalpy_kcal_per_mol": 101.0}

## C[Si](C)(C)C1CNC1

{"bond": "C-Si", "radicals_formed": "C[Si](C)C + [CH]1CNC1", "bond_dissociation_enthalpy_kcal_per_mol": 90.6}
{"bond": "C-H", "radicals_formed": "C[Si](C)(C)C1[CH]NC1 + [H] (hydrogen atom)", "bond_dissociation_enthalpy_kcal_per_mol": 92.7}
{"bond": "C-Si", "radicals_formed": "[CH3] (methyl radical) + C[Si](C)C1CNC1", "bond_dissociation_enthalpy_kcal_per_mol": 92.7}
{"bond": "N-H", "radicals_formed": "C[Si](C)(C)C1C[N]C1 + [H] (hydrogen atom)", "bond_dissociation_enthalpy_kcal_per_mol": 93.5}
{"bond": "C-H", "radicals_formed": "C[Si](C)(C)[C]1CNC1 + [H] (hydrogen atom)", "bond_dissociation_enthalpy_kcal_per_mol": 96.1}
{"bond": "C-H", "radicals_formed": "[CH2][Si](C)(C)C1CNC1 + [H] (hydrogen atom)", "bond_dissociation_enthalpy_kcal_per_mol": 101.3}